**Electron affinities of radicals (computed, gas phase, 298.15 K, ±2 kJ/mol)**

radical: anion, electron affinity (kJ/mol)
N#C[CH]Nc1cccc([N+](=O)[O-])c1: N#C[CH-]Nc1cccc([N+](=O)[O-])c1, 179.6
CS(=O)[CH]CCCl: CS(=O)[CH-]CCCl, 187.1
[CH2]S(=O)CCCCl: [CH2-]S(=O)CCCCl, 191.0
[CH2]C(=O)OCNC(=O)OCC=C: C=CCOC(=O)NCOC([CH2-])=O, 208.1
N#CC[N]c1cccc([N+](=O)[O-])c1: N#CC[N-]c1cccc([N+](=O)[O-])c1, 278.3
C=CCOC(=O)[N]COC(C)=O: C=CCOC(=O)[N-]COC(C)=O, 307.1